## Electron affinities of radicals (calculated, isolated molecules, 298.15 K, ±3 kJ/mol)

radical: anion; electron affinity (kJ/mol)
COc1ccc([C](C=O)CC2CC2)cc1: COc1ccc([C-](C=O)CC2CC2)cc1; 178